Calculated bond lengths and angles (isolated molecules, atoms numbered as in the SMILES, hydrogens last)

O=C(Oc1nn[nH]n1)C1CCC1:

bond,length (Å)
O1=C2,1.193
C2-O3,1.387
O3-C4,1.350
C4:N5,1.345
N5:N6,1.309
N6:N7,1.318
N7:N8,1.323
C2-C9,1.489
C9-C10,1.555
C10-C11,1.544
C11-C12,1.545
N8:C4,1.320
C12-C9,1.537

angle,value (degrees)
O1-C2-O3,122.3
O1-C2-C9,128.0
O3-C2-C9,109.7
C2-O3-C4,115.1
O3-C4-N5,123.0
O3-C4-N8,123.0
N5-C4-N8,114.0
C4-N5-N6,105.4
N5-N6-N7,105.7
N6-N7-N8,115.2
N7-N8-C4,99.8
C2-C9-C10,116.0
C2-C9-C12,118.0
C10-C9-C12,88.5

O=C(Oc1nn[nH]n1)[C@H]1NCCC[C@@H]1F:

bond,length (Å)
O1=C2,1.195
C2-O3,1.369
O3-C4,1.354
C4:N5,1.344
N5:N6,1.310
N6:N7,1.318
N7:N8,1.322
C2-C9,1.507
C9-N10,1.455
N10-C11,1.460
C11-C12,1.525
C12-C13,1.526
C13-C14,1.510
C14-F15,1.390
N8:C4,1.320
C14-C9,1.529

angle,value (degrees)
O1-C2-O3,123.5
O1-C2-C9,124.9
O3-C2-C9,111.6
C2-O3-C4,115.1
O3-C4-N5,122.9
O3-C4-N8,122.8
N5-C4-N8,114.2
C4-N5-N6,105.2
N5-N6-N7,105.7
N6-N7-N8,115.2
N7-N8-C4,99.7
C2-C9-N10,108.0
C2-C9-C14,109.1
N10-C9-C14,112.2

O=C(Oc1nnc(/C=N/O)[nH]1)c1ccc2cccc(B(O)O)c2c1:

bond,length (Å)
O1=C2,1.204
C2-O3,1.365
O3-C4,1.353
C4:N5,1.301
N5:N6,1.381
N6:C7,1.310
C7-C8,1.446
C8=N9,1.277
N9-O10,1.391
C7:N11,1.364
C2-C12,1.476
C12:C13,1.414
C13:C14,1.366
C14:C15,1.418
C15:C16,1.415
C16:C17,1.369
C17:C18,1.411
C18:C19,1.380
C19-B20,1.572
B20-O21,1.359
B20-O22,1.365
C19:C23,1.432
C23:C24,1.417
N11:C4,1.353
C24:C12,1.377
C23:C15,1.423

angle,value (degrees)
O1-C2-O3,123.5
O1-C2-C12,125.1
O3-C2-C12,111.5
C2-O3-C4,121.1
O3-C4-N5,121.1
O3-C4-N11,126.5
N5-C4-N11,112.4
C4-N5-N6,106.0
N5-N6-C7,107.5
N6-C7-C8,125.0
N6-C7-N11,110.6
C8-C7-N11,124.4
C7-C8-N9,118.4
C8-N9-O10,110.8